Electron affinities of radicals, computed (gas phase, 298.15 K, ±0.6 kcal/mol)

radical,anion,electron affinity (kcal/mol)
CSc1cccc([N]C(=O)CCl)c1,CSc1cccc([N-]C(=O)CCl)c1,70.5
CSc1cccc(NC(=O)[CH]Cl)c1,CSc1cccc(NC(=O)[CH-]Cl)c1,50.5
CSc1cccc([N]C(=O)CN(C)C)c1,CSc1cccc([N-]C(=O)CN(C)C)c1,66.7
CSc1cccc(NC(=O)[CH]N(C)C)c1,CSc1cccc(NC(=O)[CH-]N(C)C)c1,39.6
CSc1cccc([N]C(=O)CN)c1,CSc1cccc([N-]C(=O)CN)c1,66.6
CSc1cccc(NC(=O)[CH]N)c1,CSc1cccc(NC(=O)[CH-]N)c1,30.7
CSc1cccc([N]C(=O)CS(C)(=O)=O)c1,CSc1cccc([N-]C(=O)CS(C)(=O)=O)c1,77.8
CSc1cccc(NC(=O)[CH]S(C)(=O)=O)c1,CSc1cccc(NC(=O)[CH-]S(C)(=O)=O)c1,77.9
CSc1cccc([N]C(=O)Cc2ccccc2)c1,CSc1cccc([N-]C(=O)Cc2ccccc2)c1,65.4
CSc1cccc(NC(=O)[CH]c2ccccc2)c1,CSc1cccc(NC(=O)[CH-]c2ccccc2)c1,50.1
Cc1cccc([N]C(=O)CC#N)c1,Cc1cccc([N-]C(=O)CC#N)c1,72.6
Cc1cccc(NC(=O)[CH]C#N)c1,Cc1cccc(NC(=O)[CH-]C#N)c1,67.5
Cc1cccc([N]C(=O)CC(C)C)c1,Cc1cccc([N-]C(=O)CC(C)C)c1,61.7
Cc1cccc(NC(=O)[CH]C(C)C)c1,Cc1cccc(NC(=O)[CH-]C(C)C)c1,41.6
Cc1cccc([N]C(=O)CC(F)(F)F)c1,Cc1cccc([N-]C(=O)CC(F)(F)F)c1,69.8
Cc1cccc(NC(=O)[CH]C(F)(F)F)c1,Cc1cccc(NC(=O)[CH-]C(F)(F)F)c1,63.4